**Geometry and vibrations, computed (gas phase, Å, at the energy minimum)**

OB(O)CSCCc1ccccc1, C9H13BO2S:

26
OB(O)CSCCc1ccccc1
C -2.850 -2.684 0.809
B 2.258 2.543 0.859
C 2.630 1.873 -0.526
H 2.941 0.835 -0.419
H -3.795 -2.613 -1.117
C -0.679 -1.645 0.938
H 2.630 2.616 2.755
S 1.322 2.030 -1.767
C -1.723 -2.336 1.546
C 0.046 0.992 -1.015
H -3.661 -3.221 1.279
H -0.129 1.320 0.012
H 3.487 2.402 -0.951
H -1.655 -2.603 2.591
C 0.360 -0.503 -1.053
C -0.744 -1.297 -0.410
C -1.879 -1.652 -1.140
O 2.905 2.121 1.979
H 1.298 -0.694 -0.532
H 0.497 -0.807 -2.091
H 0.198 -1.379 1.515
H 0.940 3.706 0.089
O 1.331 3.532 0.954
H -1.939 -1.392 -2.189
C -2.925 -2.341 -0.537
H -0.864 1.196 -1.579

Harmonic vibrations (cm^-1): 18, 24, 40, 58, 94, 134, 168, 238, 274, 294, 342, 361, 410, 432, 493, 502, 576, 605, 629, 686, 708, 720, 742, 749, 779, 814, 834, 848, 859, 929, 986, 988, 1005, 1019, 1032, 1044, 1050, 1064, 1093, 1122, 1157, 1174, 1189, 1198, 1232, 1262, 1304, 1336, 1354, 1365, 1381, 1425, 1456, 1468, 1488, 1498, 1533, 1633, 1654, 3040, 3049, 3054, 3090, 3105, 3112, 3166, 3167, 3186, 3196, 3208, 3758, 3851
Zero-point energy: 555.4 kJ/mol
Entropy at 298.15 K (vibrations below 60 cm^-1 counted as 60): 485.9 J/(mol K)
Rotational constants (GHz): 1.263, 0.321, 0.279

OB(O)CSCOc1ccccc1, C8H11BO3S:

24
OB(O)CSCOc1ccccc1
C -2.356 0.504 -2.039
O -0.232 1.894 -2.562
C -0.729 -1.450 -1.046
H 1.246 -2.467 3.264
H 1.607 1.414 0.233
C 2.075 -0.509 3.000
C 0.794 -0.536 0.530
H 2.570 -0.498 3.960
C 1.543 0.576 0.913
H -1.480 -1.542 -0.258
C 2.179 0.585 2.143
S -1.521 -1.008 -2.584
O -1.885 2.819 -1.178
O 0.212 -0.451 -0.704
H 0.118 -2.509 1.086
H -1.274 3.559 -1.186
H -2.904 0.301 -1.118
C 0.686 -1.637 1.373
H -3.109 0.704 -2.805
H 0.036 1.054 -2.948
B -1.419 1.774 -1.915
H -0.245 -2.416 -1.206
C 1.331 -1.611 2.609
H 2.756 1.451 2.436

Harmonic vibrations (cm^-1): 13, 32, 37, 62, 114, 144, 192, 240, 255, 310, 364, 418, 424, 437, 487, 514, 575, 589, 622, 627, 702, 721, 764, 795, 815, 829, 834, 851, 902, 974, 982, 999, 1014, 1031, 1042, 1060, 1065, 1104, 1137, 1171, 1187, 1193, 1255, 1261, 1328, 1356, 1360, 1385, 1417, 1451, 1489, 1494, 1533, 1638, 1652, 3020, 3044, 3081, 3098, 3185, 3192, 3204, 3211, 3217, 3800, 3853
Zero-point energy: 491.4 kJ/mol
Entropy at 298.15 K (vibrations below 60 cm^-1 counted as 60): 478.8 J/(mol K)
Rotational constants (GHz): 1.189, 0.408, 0.334

OCCCSCC(F)F, C5H10F2OS:

19
OCCCSCC(F)F
C 0.745 -0.547 -0.863
H -0.298 -0.513 -1.182
H 1.271 1.254 -1.910
H 1.056 -1.592 -0.845
F -3.641 0.549 1.284
C 1.572 0.203 -1.885
H -2.220 -1.438 1.990
H 3.471 0.577 -2.134
F -1.798 1.482 0.581
S 0.036 -0.845 1.833
H 1.407 -0.224 -2.878
C -1.692 -0.748 1.333
H 0.588 1.100 0.529
H 1.941 0.015 0.830
O 2.938 0.084 -1.510
C 0.897 0.056 0.523
H -1.840 -1.077 0.305
C -2.300 0.617 1.506
H -2.134 1.046 2.492

Harmonic vibrations (cm^-1): 28, 38, 56, 126, 173, 204, 229, 233, 275, 338, 388, 459, 483, 570, 729, 765, 803, 855, 910, 934, 1023, 1064, 1088, 1096, 1110, 1151, 1171, 1233, 1241, 1268, 1286, 1305, 1333, 1387, 1389, 1424, 1453, 1460, 1478, 1487, 1528, 3008, 3044, 3057, 3072, 3076, 3099, 3113, 3132, 3134, 3863
Zero-point energy: 401.8 kJ/mol
Entropy at 298.15 K (vibrations below 60 cm^-1 counted as 60): 434.0 J/(mol K)
Rotational constants (GHz): 2.388, 0.623, 0.539

OCCCSC[C@@H]1CO1, C6H12O2S:

21
OCCCSC[C@@H]1CO1
H 2.453 -1.931 -1.126
H 0.785 -0.250 -1.812
O 0.782 -1.172 -2.089
H -1.971 1.668 1.893
H -1.068 -1.123 -0.384
H -0.907 -2.514 0.676
C -0.567 -1.492 0.510
C -0.260 1.777 0.640
H 0.387 3.529 -0.540
H 1.426 -2.069 1.094
H -2.183 0.929 0.301
O 0.214 1.415 -0.665
H -1.285 2.890 -0.962
C 0.945 -1.458 0.328
H 1.030 -2.970 -1.215
C -1.484 1.062 1.127
H 0.535 1.903 1.367
S -1.174 -0.531 1.920
C -0.333 2.724 -0.473
H 1.313 -0.440 0.462
C 1.361 -1.944 -1.051

Harmonic vibrations (cm^-1): 53, 86, 100, 129, 185, 202, 242, 260, 321, 370, 425, 443, 499, 722, 740, 764, 796, 860, 895, 906, 935, 959, 1049, 1099, 1101, 1104, 1113, 1160, 1163, 1177, 1237, 1246, 1267, 1289, 1297, 1316, 1377, 1386, 1431, 1444, 1455, 1472, 1494, 1525, 1531, 3012, 3046, 3051, 3061, 3072, 3097, 3104, 3117, 3121, 3146, 3214, 3786
Zero-point energy: 469.3 kJ/mol
Entropy at 298.15 K (vibrations below 60 cm^-1 counted as 60): 420.3 J/(mol K)
Rotational constants (GHz): 1.552, 1.131, 0.718

OCCCSCCCl, C5H11ClOS:

19
OCCCSCCCl
H 2.991 1.964 0.582
S 0.356 1.285 -0.626
C 1.919 0.397 -0.441
C -2.129 -0.894 -0.894
H -1.671 -0.431 -1.772
H 1.733 -0.670 -0.332
H -1.492 1.120 0.806
H -0.073 0.422 1.569
H 2.473 0.544 -1.366
Cl 4.232 -0.005 0.924
H -2.425 -1.914 -1.153
C -1.137 -0.926 0.247
H -0.300 -1.568 -0.032
O -3.256 -0.141 -0.460
H -1.619 -1.382 1.114
C 2.714 0.926 0.732
C -0.642 0.460 0.641
H -3.846 -0.018 -1.204
H 2.170 0.830 1.666

Harmonic vibrations (cm^-1): 29, 45, 80, 94, 185, 191, 226, 252, 289, 334, 386, 502, 666, 735, 743, 780, 794, 888, 923, 988, 1061, 1067, 1073, 1096, 1144, 1172, 1230, 1239, 1275, 1304, 1310, 1326, 1337, 1392, 1454, 1467, 1473, 1479, 1495, 1528, 3019, 3039, 3064, 3066, 3070, 3087, 3101, 3125, 3126, 3168, 3863
Zero-point energy: 417.4 kJ/mol
Entropy at 298.15 K (vibrations below 60 cm^-1 counted as 60): 429.4 J/(mol K)
Rotational constants (GHz): 3.728, 0.478, 0.454

OCCCSCc1ccc(F)cc1, C10H13FOS:

26
OCCCSCc1ccc(F)cc1
S -1.860 0.580 0.715
C 1.739 -1.988 -1.482
H 1.130 1.450 0.881
H 0.995 2.878 -0.126
H -1.365 2.437 -0.600
H 0.884 3.667 2.099
C 0.044 3.052 1.782
H 1.841 -0.863 0.337
H -0.780 3.728 1.523
C -0.172 -1.471 -0.081
F 1.407 -3.239 -3.439
C 1.192 -1.392 -0.348
C -0.755 -0.802 1.129
H -2.057 -2.216 -0.785
H -1.074 1.747 2.657
H -0.365 1.070 -1.076
C -0.468 -2.766 -2.107
H 2.795 -1.933 -1.699
C -0.725 1.640 -0.219
H 0.029 -0.450 1.798
C 0.894 -2.663 -2.340
H -1.091 -3.307 -2.803
O -0.295 2.257 2.905
H -1.389 -1.489 1.691
C 0.441 2.234 0.562
C -0.993 -2.161 -0.975

Harmonic vibrations (cm^-1): 21, 44, 51, 88, 112, 157, 191, 238, 310, 321, 357, 372, 422, 425, 479, 485, 530, 540, 643, 658, 700, 749, 775, 824, 830, 849, 853, 858, 903, 927, 958, 977, 1034, 1036, 1070, 1109, 1112, 1170, 1177, 1186, 1224, 1229, 1266, 1276, 1284, 1320, 1330, 1339, 1380, 1400, 1445, 1446, 1464, 1474, 1487, 1514, 1552, 1644, 1658, 2997, 3028, 3047, 3059, 3081, 3098, 3102, 3114, 3180, 3184, 3216, 3217, 3739
Zero-point energy: 558.3 kJ/mol
Entropy at 298.15 K (vibrations below 60 cm^-1 counted as 60): 475.6 J/(mol K)
Rotational constants (GHz): 1.574, 0.329, 0.305